**Effects of one substituent, calculated (isolated molecules, 298.15 K, ±0.5 kcal/mol)**

**Bond dissociation enthalpy**

| substituent | molecule | product | bond dissociation enthalpy (kcal/mol) |
| --- | --- | --- | --- |
| dimethylamino | CN(C)c1ccc(C=O)cn1 | CN(C)c1ccc(C=O)[c]n1 + [H] | 106.6 |
| ethyl | CCc1ccc(C=O)cn1 | CCc1ccc(C=O)[c]n1 + [H] | 106.9 |
| ethynyl | C#Cc1ccc(C=O)cn1 | C#Cc1ccc(C=O)[c]n1 + [H] | 107.4 |
| methylthio | CSc1ccc(C=O)cn1 | CSc1ccc(C=O)[c]n1 + [H] | 107.7 |
| acetyl | CC(=O)c1ccc(C=O)cn1 | CC(=O)c1ccc(C=O)[c]n1 + [H] | 107.8 |
| methoxy | COc1ccc(C=O)cn1 | COc1ccc(C=O)[c]n1 + [H] | 108.1 |
| trifluoromethyl | O=Cc1ccc(C(F)(F)F)nc1 | O=Cc1[c]nc(C(F)(F)F)cc1 + [H] | 108.3 |
| cyano | N#Cc1ccc(C=O)cn1 | N#Cc1ccc(C=O)[c]n1 + [H] | 108.3 |
| methylsulfonyl | CS(=O)(=O)c1ccc(C=O)cn1 | CS(=O)(=O)c1ccc(C=O)[c]n1 + [H] | 108.7 |
| fluoro | O=Cc1ccc(F)nc1 | O=Cc1[c]nc(F)cc1 + [H] | 108.9 |
| nitro | O=Cc1ccc([N+](=O)[O-])nc1 | O=Cc1[c]nc([N+](=O)[O-])cc1 + [H] | 108.9 |
| amino | Nc1ccc(C=O)cn1 | Nc1ccc(C=O)[c]n1 + [H] | 109.1 |

**Deprotonation enthalpy**

| substituent | molecule | product | deprotonation enthalpy (kcal/mol) |
| --- | --- | --- | --- |
| cyano | CC(=O)COC(=O)NCC#N | CC(=O)[CH-]OC(=O)NCC#N | 343.6 |
| hydroxymethyl | CC(=O)COC(=O)NCCO | CC(=O)[CH-]OC(=O)NCCO | 345.8 |
| fluoro | CC(=O)COC(=O)NCF | CC(=O)[CH-]OC(=O)NCF | 347.8 |
| hydroxy | CC(=O)COC(=O)NCO | CC(=O)[CH-]OC(=O)NCO | 348.8 |
| ethynyl | C#CCNC(=O)OCC(C)=O | C#CCNC(=O)O[CH-]C(C)=O | 350.0 |
| acetyl | CC(=O)CNC(=O)OCC(C)=O | CC(=O)[CH-]OC(=O)NCC(C)=O | 355.7 |
| nitro | CC(=O)COC(=O)NC[N+](=O)[O-] | CC(=O)[CH-]OC(=O)NC[N+](=O)[O-] | 356.1 |
| benzyl | CC(=O)COC(=O)NCCc1ccccc1 | CC(=O)[CH-]OC(=O)NCCc1ccccc1 | 357.3 |
| formyl | CC(=O)COC(=O)NCC=O | CC(=O)[CH-]OC(=O)NCC=O | 357.4 |
| methoxycarbonyl | COC(=O)CNC(=O)OCC(C)=O | COC(=O)CNC(=O)O[CH-]C(C)=O | 358.6 |
| acetoxy | CC(=O)COC(=O)NCOC(C)=O | CC(=O)[CH-]OC(=O)NCOC(C)=O | 360.4 |
| vinyl | C=CCNC(=O)OCC(C)=O | C=CCNC(=O)O[CH-]C(C)=O | 363.0 |